## Calculated proton affinities (isolated molecules, 298.15 K, machine-learned potential, ±0.4 kcal/mol)

### CCC(Br)CN

{"ion_formed": "CCC(Br)C[NH3+]", "atom": "N", "proton_affinity_kcal_per_mol": 217.6}

### CCC(Br)COC

{"ion_formed": "CCC(Br)C[OH+]C", "atom": "O", "proton_affinity_kcal_per_mol": 196.5}

### CCC(Br)N(C)C

{"ion_formed": "CCC(Br)[NH+](C)C", "atom": "N", "proton_affinity_kcal_per_mol": 216.5}

### CCC(Br)S(C)(=O)=O

{"ion_formed": "CCC(Br)S(C)(=O)=[OH+]", "atom": "O", "proton_affinity_kcal_per_mol": 191.8}

### CCC(Br)SC

{"ion_formed": "CCC(Br)[SH+]C", "atom": "S", "proton_affinity_kcal_per_mol": 195.6}

### CCC(N)Br

{"ion_formed": "CCC([NH3+])Br", "atom": "N", "proton_affinity_kcal_per_mol": 206.5}